Bond dissociation enthalpies, calculated (isolated molecules, 298.15 K, some bonds left out, ±2 kJ/mol):

CCC1=CC2C=CCC1C2:

bond: radicals formed | bond dissociation enthalpy (kJ/mol)
C-C: methyl radical, [CH3] + [CH2]C1=CC2C=CCC1C2 | 308.0
C-H: CCC1=CC2C=C[CH]C1C2 + hydrogen atom, [H] | 350.9
C-H: [CH2]CC1=CC2C=CCC1C2 + hydrogen atom, [H] | 426.7
C-H: CCC1=CC2C=CC[C]1C2 + hydrogen atom, [H] | 428.6
C-H: CCC1=CC2[CH]C1CC=C2 + hydrogen atom, [H] | 430.0
C-H: CCC1=C[C]2C=CCC1C2 + hydrogen atom, [H] | 434.3
C-C: ethyl radical, [CH2]C + [C]1=CC2C=CCC1C2 | 438.3
C-H: CCC1=CC2C=[C]CC1C2 + hydrogen atom, [H] | 455.6
C-H: CCC1=CC2[C]=CCC1C2 + hydrogen atom, [H] | 459.7
C-H: CCC1=[C]C2C=CCC1C2 + hydrogen atom, [H] | 476.2

CS(=O)(=O)CNC(=O)NCBr:

C-Br: [CH2]NC(=O)NCS(C)(=O)=O + bromine atom, [Br] | 276.0
C-S: C[S](=O)=O + [CH2]NC(=O)NCBr | 283.1
C-S: methyl radical, [CH3] + O=C(NCBr)NC[S](=O)=O | 303.9
C-N: CS(=O)(=O)CNC([NH])=O + [CH2]Br | 390.3
C-H: CS(=O)(=O)[CH]NC(=O)NCBr + hydrogen atom, [H] | 393.9
C-N: [CH2]S(C)(=O)=O + [NH]C(=O)NCBr | 403.6
C-H: CS(=O)(=O)CNC(=O)N[CH]Br + hydrogen atom, [H] | 407.5
C-N: CS(=O)(=O)CN[C]=O + [NH]CBr | 407.6
C-N: CS(=O)(=O)C[NH] + O=[C]NCBr | 412.8
C-H: [CH2]S(=O)(=O)CNC(=O)NCBr + hydrogen atom, [H] | 437.7
N-H: CS(=O)(=O)CNC(=O)[N]CBr + hydrogen atom, [H] | 439.5
N-H: CS(=O)(=O)C[N]C(=O)NCBr + hydrogen atom, [H] | 445.7